**Geometry (calculated, isolated molecules, Å, at the energy minimum)**

**O=[N+]([O-])C[C@H](F)c1cccs1, C6H6FNO2S**

Rotational constants (GHz): 2.480, 0.503, 0.472

17
O=[N+]([O-])C[C@H](F)c1cccs1 C6H6FNO2S
O 1.7597 0.4065 -3.0817
N 0.7240 1.0164 -2.8681
O 0.0884 1.6503 -3.6913
C 0.2115 1.0063 -1.4624
C 0.1784 -0.4058 -0.9240
F -0.7111 -1.1239 -1.7157
C -0.2384 -0.4501 0.5034
C 0.4953 -0.9272 1.5543
C -0.1789 -0.7985 2.7976
C -1.4118 -0.2283 2.6585
S -1.7602 0.1553 1.0291
H -0.7765 1.4544 -1.4857
H 0.8995 1.6176 -0.8836
H 1.1587 -0.8667 -1.0330
H 1.4783 -1.3575 1.4346
H 0.2249 -1.1203 3.7440
H -2.1418 -0.0283 3.4240

**O=[N+]([O-])c1ccc([C@H](F)C[SiH3])cc1, C8H10FNO2Si**

Rotational constants (GHz): 1.341, 0.356, 0.317

23
O=[N+]([O-])c1ccc([C@H](F)C[SiH3])cc1 C8H10FNO2Si
O 2.9522 1.3183 -3.2359
N 2.4649 0.2351 -2.9492
O 2.8441 -0.8399 -3.3895
C 1.3409 0.2245 -2.0035
C 0.7499 -0.9862 -1.6850
C -0.3153 -0.9841 -0.7933
C -0.7633 0.2061 -0.2264
C -1.8635 0.1856 0.7983
F -2.7201 1.2611 0.5591
C -1.3458 0.2917 2.2184
Si -0.1779 -1.0855 2.7445
C -0.1504 1.4106 -0.5708
C 0.9065 1.4283 -1.4683
H 1.1161 -1.8957 -2.1337
H -0.7996 -1.9178 -0.5394
H -2.4617 -0.7190 0.6757
H -2.2005 0.3018 2.8978
H -0.8295 1.2483 2.3314
H 1.1358 -0.9414 2.0916
H -0.7548 -2.3941 2.3712
H -0.0087 -1.0291 4.2078
H -0.5129 2.3351 -0.1450
H 1.3937 2.3463 -1.7556

**O=[N+]([O-])c1ccc([C@H](F)Cc2ccccc2)cc1, C14H12FNO2**

Rotational constants (GHz): 0.636, 0.270, 0.209

30
O=[N+]([O-])c1ccc([C@H](F)Cc2ccccc2)cc1 C14H12FNO2
O 1.6631 -3.4918 -3.5369
N 0.6573 -3.2596 -2.8825
O -0.2127 -4.0790 -2.6269
C 0.4831 -1.8974 -2.3625
C 1.4648 -0.9531 -2.6202
C 1.2974 0.3302 -2.1185
C 0.1611 0.6558 -1.3801
C 0.0125 2.0268 -0.7835
F 0.6047 2.9625 -1.6248
C 0.6746 2.1521 0.5863
C 0.0286 1.2474 1.5985
C 0.5982 0.0190 1.9283
C -0.0373 -0.8427 2.8158
C -1.2566 -0.4864 3.3811
C -1.8327 0.7389 3.0608
C -1.1915 1.5990 2.1768
C -0.8137 -0.3123 -1.1470
C -0.6583 -1.6022 -1.6344
H 2.3321 -1.2284 -3.1989
H 2.0448 1.0861 -2.3102
H -1.0451 2.2863 -0.7097
H 1.7332 1.9142 0.4755
H 0.5928 3.1950 0.8941
H 1.5421 -0.2662 1.4818
H 0.4184 -1.7908 3.0633
H -1.7518 -1.1556 4.0700
H -2.7762 1.0262 3.5028
H -1.6400 2.5553 1.9364
H -1.6957 -0.0611 -0.5729
H -1.3975 -2.3681 -1.4623

**O=[N+]([O-])c1ccc(C[C@H](F)CF)cc1, C9H9F2NO2**

Rotational constants (GHz): 1.777, 0.303, 0.277

23
O=[N+]([O-])c1ccc(C[C@H](F)CF)cc1 C9H9F2NO2
O -1.3299 1.5165 4.1419
N -1.4283 1.9883 3.0189
O -2.1082 2.9606 2.7273
C -0.6767 1.3359 1.9396
C -0.7849 1.8349 0.6516
C -0.0760 1.2068 -0.3633
C 0.7316 0.1008 -0.0943
C 1.4623 -0.6038 -1.2031
C 0.6909 -1.8168 -1.6997
F 1.4738 -2.4665 -2.6438
C -0.6419 -1.4850 -2.3181
F -0.5104 -0.4532 -3.2314
C 0.8198 -0.3700 1.2171
C 0.1166 0.2415 2.2452
H -1.4105 2.6923 0.4614
H -0.1525 1.5750 -1.3771
H 2.4343 -0.9519 -0.8558
H 1.6240 0.0664 -2.0450
H 0.5159 -2.5213 -0.8819
H -1.3436 -1.1672 -1.5474
H -1.0330 -2.3541 -2.8434
H 1.4518 -1.2201 1.4384
H 0.1749 -0.1091 3.2631

**OB(O)[C@H](F)CC1CCC1, C6H12BFO2**

Rotational constants (GHz): 2.900, 0.600, 0.555

22
OB(O)[C@H](F)CC1CCC1 C6H12BFO2
O -0.7254 -0.9862 3.8204
B -1.0126 -0.2093 2.7460
O -1.6169 0.9957 2.9068
C -0.6384 -0.6751 1.2786
F -0.0645 -1.9692 1.3712
C 0.3427 0.2391 0.5706
C 0.6274 -0.1891 -0.8522
C 1.4980 0.7274 -1.7398
C 0.5721 0.3817 -2.9263
C -0.5002 -0.0532 -1.9029
H -0.3055 -1.8046 3.5429
H -1.7975 1.1893 3.8292
H -1.5339 -0.7910 0.6612
H -0.0859 1.2453 0.5734
H 1.2713 0.2847 1.1470
H 1.0239 -1.2052 -0.8652
H 2.5571 0.4963 -1.8287
H 1.3840 1.7710 -1.4426
H 0.3175 1.1779 -3.6214
H 0.9499 -0.4718 -3.4865
H -1.1620 0.7771 -1.6494
H -1.1011 -0.9307 -2.1321

**OB(O)[C@H](F)COc1ccccc1, C8H10BFO3**

Rotational constants (GHz): 1.698, 0.382, 0.366

23
OB(O)[C@H](F)COc1ccccc1 C8H10BFO3
O -2.1450 -1.2968 -2.9407
B -0.9048 -0.7593 -2.8762
O -0.6369 0.4627 -3.3992
C 0.3004 -1.5525 -2.2078
F -0.1659 -2.8181 -1.8034
C 0.8598 -0.8334 -1.0108
O -0.2401 -0.4397 -0.2104
C 0.0289 0.2449 0.9365
C 1.3079 0.5971 1.3554
C 1.4635 1.3034 2.5484
C 0.3648 1.6575 3.3153
C -0.9116 1.2985 2.8838
C -1.0828 0.5966 1.7031
H -2.1694 -2.1571 -2.5144
H -1.4165 0.8827 -3.7685
H 1.1130 -1.7288 -2.9155
H 1.4171 0.0428 -1.3545
H 1.5259 -1.4914 -0.4474
H 2.1785 0.3350 0.7751
H 2.4592 1.5746 2.8697
H 0.4956 2.2055 4.2368
H -1.7779 1.5670 3.4715
H -2.0636 0.3087 1.3533